Calculated conformers (gas phase, atoms numbered as in the SMILES, hydrogens last, machine-learned potential, ±0.004 eV):

c1nscc1CN[C@]12CCC[C@@H]1NCOC2

conformer,shape,energy above the lowest (eV)
1,C4-C5-C6-N7 -142°; C5-C6-N7-C8 96°; C6-N7-C8-C9 -56°; N7 on C8 axial; C9 on C8 equatorial; C11 on C12 equatorial; hydrogen bond N7-H···O15 2.29 Å,0.000
2,C4-C5-C6-N7 -59°; C5-C6-N7-C8 -169°; C6-N7-C8-C9 -60°; N7 on C8 axial; C9 on C8 equatorial; C11 on C12 equatorial,0.021
3,C4-C5-C6-N7 -76°; C5-C6-N7-C8 -166°; C6-N7-C8-C9 -59°; N7 on C8 axial; C9 on C8 equatorial; C11 on C12 equatorial,0.023
4,C4-C5-C6-N7 -68°; C5-C6-N7-C8 -59°; C6-N7-C8-C9 -49°; N7 on C8 axial; C9 on C8 equatorial; C11 on C12 equatorial; hydrogen bond N7-H···O15 2.30 Å,0.042

CO/C=C/C=C\C(F)F

conformer,shape,energy above the lowest (eV)
1,C1-O2-C3-C4 0°; C3-C4-C5-C6 179°; C5-C6-C7-F8 -122°,0.000
2,C1-O2-C3-C4 -177°; C3-C4-C5-C6 -179°; C5-C6-C7-F8 -122°,0.082
3,C1-O2-C3-C4 2°; C3-C4-C5-C6 41°; C5-C6-C7-F8 -98°,0.087

CO/C=C\C=C/C(F)F

conformer,shape,energy above the lowest (eV)
1,C1-O2-C3-C4 -175°; C3-C4-C5-C6 -179°; C5-C6-C7-F8 -119°,0.000
2,C1-O2-C3-C4 173°; C3-C4-C5-C6 178°; C5-C6-C7-F8 110°,0.002
3,C1-O2-C3-C4 -166°; C3-C4-C5-C6 -44°; C5-C6-C7-F8 -125°,0.104
4,C1-O2-C3-C4 -168°; C3-C4-C5-C6 38°; C5-C6-C7-F8 44°,0.151

CO/C=C\C=C\C(F)F

conformer,shape,energy above the lowest (eV)
1,C1-O2-C3-C4 -172°; C3-C4-C5-C6 -179°; C5-C6-C7-F8 -124°,0.000
2,C1-O2-C3-C4 -169°; C3-C4-C5-C6 -179°; C5-C6-C7-F8 123°,0.044
3,C1-O2-C3-C4 177°; C3-C4-C5-C6 1°; C5-C6-C7-F8 -122°,0.070
4,C1-O2-C3-C4 -1°; C3-C4-C5-C6 -180°; C5-C6-C7-F8 122°,0.135